Isomers of C15H29N2O3PS2, calculated (isolated molecules, 298.15 K, from a machine-learned potential, ±1.4 kJ/mol)

isomer	ΔH relative to the lowest isomer listed (kJ/mol)
CP(C)[C@@H]1CC[C@@H](NC(=O)[C@@H]2CC[C@@H](S(C)(=O)=O)CSC2)NC1	0.0
CP(C)[C@@H]1CC[C@@H](NC(=O)[C@H]2CC[C@H](S(C)(=O)=O)CSC2)NC1	3.3
CP(C)[C@@H]1CC[C@@H](NC(=O)[C@H]2CC[C@@H](S(C)(=O)=O)CSC2)NC1	4.0
CP(C)[C@@H]1CC[C@@H](NC(=O)[C@@H]2CC[C@H](S(C)(=O)=O)CSC2)NC1	13.0